# Conformers, calculated (gas phase, atoms numbered as in the SMILES, hydrogens last, machine-learned potential, ±0.1 kcal/mol)

## CCO[C@H]1CCO[C@@H](S)C1

conformer	shape	energy above the lowest (kcal/mol)
1	C1-C2-O3-C4 -175°; C2-O3-C4-C5 167°; O7-C8-S9-H22 -64°; O3 on C4 equatorial; S9 on C8 equatorial	0.00
2	C1-C2-O3-C4 -175°; C2-O3-C4-C5 165°; O7-C8-S9-H22 72°; O3 on C4 equatorial; S9 on C8 equatorial	0.02
3	C1-C2-O3-C4 175°; C2-O3-C4-C5 74°; O7-C8-S9-H22 73°; O3 on C4 equatorial; S9 on C8 equatorial	0.05
4	C1-C2-O3-C4 178°; C2-O3-C4-C5 74°; O7-C8-S9-H22 -64°; O3 on C4 equatorial; S9 on C8 equatorial	0.09
5	C1-C2-O3-C4 -84°; C2-O3-C4-C5 156°; O7-C8-S9-H22 71°; O3 on C4 equatorial; S9 on C8 equatorial	1.25

## CC(C)(C)[C@]1(F)C[C@H]2C[C@@H](OC(F)(F)F)[C@H](C(F)(F)F)[C@@H]2CCN1

conformer	shape	energy above the lowest (kcal/mol)
1	C1-C2-C5-F6 49°; C9-C10-O11-C12 -155°; C10-O11-C12-F13 176°; C10-C16-C17-F18 52°	0.00
2	C1-C2-C5-F6 -175°; C9-C10-O11-C12 -147°; C10-O11-C12-F13 -178°; C10-C16-C17-F18 -67°	2.54
3	C1-C2-C5-F6 64°; C9-C10-O11-C12 -98°; C10-O11-C12-F13 -63°; C10-C16-C17-F18 178°	2.94
4	C1-C2-C5-F6 -55°; C9-C10-O11-C12 -72°; C10-O11-C12-F13 -159°; C10-C16-C17-F18 -68°	3.35
5	C1-C2-C5-F6 -62°; C9-C10-O11-C12 -85°; C10-O11-C12-F13 179°; C10-C16-C17-F18 53°	5.50

## CC(C)(C)[C@]1(F)C[C@@H]2C[C@@H](OC(F)(F)F)[C@H](C(F)(F)F)[C@H]2CCN1

conformer	shape	energy above the lowest (kcal/mol)
1	C1-C2-C5-F6 -57°; C9-C10-O11-C12 -99°; C10-O11-C12-F13 56°; C10-C16-C17-F18 -57°	0.00
2	C1-C2-C5-F6 -55°; C9-C10-O11-C12 -155°; C10-O11-C12-F13 -61°; C10-C16-C17-F18 65°	0.13
3	C1-C2-C5-F6 -58°; C9-C10-O11-C12 -153°; C10-O11-C12-F13 -59°; C10-C16-C17-F18 64°	0.83
4	C1-C2-C5-F6 67°; C9-C10-O11-C12 -99°; C10-O11-C12-F13 -64°; C10-C16-C17-F18 -56°	1.25

## CC(C)(C)[C@]1(F)C[C@@H]2C[C@@H](OC(F)(F)F)[C@H](C(F)(F)F)[C@@H]2CCN1

conformer	shape	energy above the lowest (kcal/mol)
1	C1-C2-C5-F6 170°; C9-C10-O11-C12 -96°; C10-O11-C12-F13 57°; C10-C16-C17-F18 177°	0.00
2	C1-C2-C5-F6 -68°; C9-C10-O11-C12 -96°; C10-O11-C12-F13 175°; C10-C16-C17-F18 75°	0.91
3	C1-C2-C5-F6 -67°; C9-C10-O11-C12 -96°; C10-O11-C12-F13 58°; C10-C16-C17-F18 -173°	1.84
4	C1-C2-C5-F6 49°; C9-C10-O11-C12 37°; C10-O11-C12-F13 168°; C10-C16-C17-F18 -61°	2.82